Geometry, calculated (gas phase, Å, at the energy minimum)

**CO[C@@H]1C[C@@H](C(=O)S(C)(=O)=O)[C@@H](O)[C@@H]1/C=N\O, C9H15NO6S**

32
CO[C@@H]1C[C@@H](C(=O)S(C)(=O)=O)[C@@H](O)[C@@H]1/C=N\O
O 2.610 -0.366 -3.153
H -1.771 2.669 -2.109
H 0.082 0.548 -2.745
O -0.116 -0.536 3.542
H -0.533 -3.295 3.252
H 1.265 -0.938 -1.206
S -1.321 -1.100 2.986
C -1.143 0.129 -0.968
O 1.524 -0.769 1.257
H -0.540 3.943 -2.078
C -1.457 -2.779 3.493
N 3.260 0.530 -2.284
H -1.175 0.870 1.094
C 0.059 0.754 -1.673
O -1.311 -2.291 0.638
H 3.256 -0.467 -3.855
H -2.306 -3.230 2.990
H 1.072 1.216 0.914
C -0.728 0.066 0.511
H -1.614 -2.741 4.569
O 0.133 2.151 -1.444
C 2.560 0.738 -1.239
H -0.489 2.693 -3.341
C 0.836 0.222 0.528
C 1.235 0.121 -0.938
C -1.109 -1.233 1.161
C -0.717 2.893 -2.290
H -2.060 0.694 -1.115
H -1.301 -0.880 -1.349
H 3.007 1.432 -0.540
H 1.359 -0.615 2.196
O -2.570 -0.428 3.197

Rotational constants (GHz): 0.809, 0.243, 0.219

**CO[C@@H]1C[C@@H](C(=O)S(C)(=O)=O)[C@H](O)[C@@H]1/C=N\O, C9H15NO6S**

32
CO[C@@H]1C[C@@H](C(=O)S(C)(=O)=O)[C@H](O)[C@@H]1/C=N\O
H -4.848 -2.088 -2.356
C -1.414 -1.049 -1.261
S -3.076 -1.752 -0.935
H 3.486 -0.091 -0.082
H 0.524 2.111 1.031
O 1.025 0.441 2.142
C -3.859 -1.662 -2.511
H -1.434 0.336 1.555
H -0.781 -1.757 0.630
O -2.889 -3.127 -0.578
C 1.352 0.546 -0.277
C -0.841 0.444 0.652
C 1.858 1.309 2.895
H 1.300 2.197 3.202
H -1.374 1.111 -0.025
H -3.291 -2.248 -3.225
C 0.951 -0.931 -0.380
H -3.928 -0.623 -2.816
H 2.738 1.617 2.328
C -0.560 -0.925 -0.038
H 2.170 0.759 3.778
O -3.730 -0.853 -0.027
O -1.130 -0.707 -2.378
O 1.676 -1.747 0.515
N 3.431 1.877 -0.333
O 2.506 2.928 -0.485
H 3.081 3.687 -0.603
C 2.829 0.757 -0.219
H 1.601 -1.333 1.385
H 0.957 1.079 -1.147
H 1.131 -1.333 -1.375
C 0.538 1.026 0.936

Rotational constants (GHz): 0.882, 0.225, 0.214

**CO[C@@H]1C[C@H](C(=O)S(C)(=O)=O)[C@@H](O)[C@H]1/C=N\O, C9H15NO6S**

32
CO[C@@H]1C[C@H](C(=O)S(C)(=O)=O)[C@@H](O)[C@H]1/C=N\O
H 1.373 -3.491 -3.756
H 3.145 0.439 2.216
O 0.024 -1.054 -3.249
S 0.042 -2.212 -2.391
H 1.809 0.760 3.342
H 1.883 -0.781 2.449
H -0.235 1.418 2.466
O 1.246 -2.083 -0.058
C 1.497 -3.142 -2.733
H -1.745 4.411 2.436
H -2.762 1.645 -0.007
O -1.093 -3.087 -2.361
H 0.662 0.811 -1.174
C -0.378 0.785 -0.847
H 2.362 -2.493 -2.646
C -0.689 -0.620 -0.204
C -0.661 -0.410 1.318
O -1.239 1.122 -1.900
C -1.971 2.152 0.528
N -2.381 3.082 1.300
C 0.315 -1.630 -0.664
H -1.679 -0.375 1.705
C 2.084 0.291 2.393
O 1.402 0.898 1.317
O -1.304 3.711 1.950
C -0.537 1.764 0.320
C -0.001 0.959 1.503
H 0.062 2.661 0.177
H -0.131 -1.203 1.838
H 1.556 -3.975 -2.040
H -1.668 -0.931 -0.569
H -0.987 0.579 -2.656

Rotational constants (GHz): 0.783, 0.272, 0.225

**N#C[C@@H]1C[C@H]2CCOC[C@@H]2N1, C8H12N2O**

23
N#C[C@@H]1C[C@H]2CCOC[C@@H]2N1
H -2.796 -1.898 1.025
N 1.818 3.700 -0.191
H -0.593 1.029 0.544
H -0.397 1.852 -1.772
C 1.719 2.601 -0.538
H -2.139 -0.446 1.800
C -0.480 0.269 -0.238
C -1.758 -0.539 -0.318
C 0.362 -1.233 1.538
H 0.738 -1.458 -0.537
C 0.666 -0.630 0.182
H -2.624 0.088 -0.538
H 2.268 1.066 -1.821
C 0.111 0.941 -1.466
H 0.251 -0.434 2.280
C 1.564 1.211 -1.001
O -0.831 -1.995 1.426
H 1.134 -1.922 1.874
H 2.688 -0.209 0.002
N 1.809 0.273 0.116
H -1.681 -1.298 -1.099
H 0.123 0.246 -2.307
C -1.951 -1.214 1.039

Rotational constants (GHz): 2.459, 0.711, 0.642

**N#C[C@@H]1C[C@H]2CCOC[C@H]2N1, C8H12N2O**

23
N#C[C@@H]1C[C@H]2CCOC[C@H]2N1
H 1.717 0.684 2.239
H 0.300 1.641 -2.247
N 1.089 1.012 0.256
H -0.509 -1.760 -0.355
H -0.500 0.106 -2.615
H -2.523 -0.378 -1.495
H -0.045 -0.874 2.309
C -1.670 -0.149 0.479
H -1.507 0.672 1.179
C 0.544 -0.988 1.401
H 1.287 -0.483 -1.246
C -0.333 -0.808 0.147
N 3.959 -0.846 0.637
H -2.333 -0.873 0.958
C 0.511 0.113 -0.740
C -2.320 0.419 -0.767
H -3.259 0.917 -0.533
C 2.929 -0.424 0.955
H 1.805 1.614 -0.127
C 1.605 0.139 1.304
C -0.285 0.829 -1.817
O -1.486 1.400 -1.356
H 1.025 -1.962 1.433

Rotational constants (GHz): 2.610, 0.762, 0.664

**C[P@@](C/N=N/c1ncccn1)n1cncn1, C8H10N7P**

26
C[P@@](C/N=N/c1ncccn1)n1cncn1
N 2.528 0.995 -0.997
H -2.706 2.565 -0.685
C -1.026 1.660 1.725
H -0.867 -2.812 -2.246
N -0.116 -0.348 1.341
C -1.683 2.308 -0.962
H -1.431 2.860 -1.866
C 0.203 -3.820 0.775
H -0.176 -4.912 -1.048
H -0.243 1.726 2.483
C -0.184 -3.955 -0.550
C 1.231 1.206 -0.996
N -0.577 -1.604 -0.606
C 2.974 1.899 -0.079
N 2.043 2.652 0.467
P -0.604 2.890 0.394
H 0.502 0.666 -1.574
C -0.564 -2.796 -1.208
H 4.011 2.007 0.186
N -1.149 0.330 1.173
N 0.222 -2.640 1.395
H -1.990 1.965 2.133
C -0.187 -1.609 0.667
H 0.521 -4.674 1.359
N 0.902 2.201 -0.137
H -1.635 1.237 -1.143

Rotational constants (GHz): 0.848, 0.337, 0.296